Calculated positions (Å) and forces (eV/Å, ±0.009), one bond to hydrogen stretched or pressed. Atoms in the order of the SMILES, hydrogens last

molecule	bond	relaxed length (Å)	length (Å)	force on H, away from its neighbour (eV/Å)	energy above the relaxed shape (eV)
C#C[C@@H]1CC[C@@H]([C@H]2CO2)CC1	C4–H14	1.094	1.422	-4.332	0.967
C=CC[SiH2]CC=C	C1–H9	1.080	1.404	-4.786	1.048
NC(=O)[C@H](F)CB(O)O	O9–H16	0.956	1.244	-6.057	1.200
CC[C@H](Br)[C@H]1CO1	C6–H16	1.081	0.995	3.856	0.153
COC(=O)[C@H]1COC(=O)[C@@H]1N	C5–H15	1.091	1.309	-3.894	0.518
COP(=O)(OC)Oc1ccc(N)o1	C6–H17	1.088	1.001	3.695	0.146

C#C[C@@H]1CC[C@@H]([C@H]2CO2)CC1

Positions:
C1 0.755 2.880 3.289
C2 0.815 2.106 2.366
C3 0.857 1.165 1.247
C4 0.159 1.740 0.009
C5 0.208 0.752 -1.150
C6 -0.410 -0.591 -0.767
C7 -0.335 -1.557 -1.911
C8 -1.414 -2.500 -2.198
O9 -1.236 -1.325 -2.997
C10 0.277 -1.162 0.471
C11 0.234 -0.181 1.636
H12 0.710 3.563 4.099
H13 1.908 0.991 0.993
H14 -1.193 2.025 0.344
H15 0.626 2.684 -0.269
H16 1.251 0.589 -1.444
H17 -0.311 1.158 -2.019
H18 -1.470 -0.431 -0.541
H19 0.668 -1.826 -2.233
H20 -1.198 -3.432 -2.704
H21 -2.296 -2.491 -1.570
H22 1.321 -1.387 0.226
H23 -0.191 -2.105 0.757
H24 0.754 -0.589 2.502
H25 -0.803 -0.009 1.937

Forces:
C1 0.007 -0.020 -0.022
C2 0.015 0.016 0.017
C3 -0.412 0.074 0.084
C4 -3.186 0.556 0.780
C5 -0.378 0.086 0.101
C6 -0.023 -0.015 -0.007
C7 0.028 -0.009 -0.011
C8 0.018 -0.008 -0.004
O9 -0.005 0.006 -0.012
C10 0.023 0.007 0.002
C11 0.011 -0.039 0.028
H12 -0.004 0.005 0.008
H13 0.002 0.020 -0.082
H14 4.125 -0.856 -1.007
H15 -0.302 0.094 0.065
H16 0.032 0.046 0.052
H17 0.026 -0.011 0.019
H18 0.026 0.025 -0.008
H19 -0.010 -0.004 0.002
H20 -0.001 0.001 -0.004
H21 -0.012 0.004 0.010
H22 -0.003 -0.007 0.003
H23 -0.006 -0.001 0.003
H24 0.015 0.000 -0.007
H25 0.015 0.031 -0.012

C=CC[SiH2]CC=C

Positions:
C1 -0.907 0.503 -2.253
C2 -0.053 -0.497 -2.029
C3 -0.109 -1.423 -0.857
Si4 1.275 -1.067 0.362
C5 1.050 0.635 1.123
C6 -0.186 0.699 1.961
C7 -1.303 1.347 1.627
H8 -1.743 0.684 -1.589
H9 -0.761 1.351 -3.363
H10 0.770 -0.643 -2.720
H11 -1.063 -1.323 -0.335
H12 -0.018 -2.462 -1.184
H13 1.271 -2.087 1.435
H14 2.575 -1.131 -0.343
H15 1.005 1.370 0.317
H16 1.935 0.856 1.725
H17 -0.166 0.140 2.892
H18 -1.367 1.916 0.709
H19 -2.173 1.329 2.267

Forces:
C1 0.523 2.418 -3.289
C2 0.117 0.219 -0.378
C3 -0.077 0.022 0.041
Si4 0.024 0.017 0.016
C5 -0.005 -0.008 0.008
C6 0.012 -0.030 0.013
C7 -0.020 -0.002 0.013
H8 -0.056 0.220 -0.192
H9 -0.507 -2.880 3.789
H10 -0.003 -0.016 0.021
H11 0.002 -0.010 0.016
H12 -0.011 0.016 -0.013
H13 -0.005 -0.003 -0.006
H14 -0.006 -0.002 -0.002
H15 0.002 0.007 -0.008
H16 0.004 0.005 -0.003
H17 0.000 0.011 -0.009
H18 0.003 0.012 -0.016
H19 0.003 0.003 -0.002

NC(=O)[C@H](F)CB(O)O

Positions:
N1 1.597 1.626 -0.969
C2 1.445 0.725 0.024
O3 1.742 0.921 1.187
C4 0.946 -0.648 -0.404
F5 0.534 -0.625 -1.736
C6 -0.181 -1.143 0.474
B7 -1.504 -0.280 0.435
O8 -1.498 0.937 -0.165
O9 -2.670 -0.702 1.009
H10 1.134 1.463 -1.845
H11 1.811 2.568 -0.698
H12 1.803 -1.322 -0.358
H13 0.193 -1.147 1.501
H14 -0.394 -2.183 0.217
H15 -2.349 1.375 -0.090
H16 -2.590 -1.823 1.543

Forces:
N1 -0.017 0.007 -0.036
C2 0.008 -0.005 0.037
O3 -0.003 -0.001 -0.030
C4 0.001 -0.023 0.038
F5 0.001 0.003 -0.017
C6 0.032 0.041 -0.057
B7 0.224 -0.498 0.179
O8 -0.125 0.102 -0.008
O9 -0.022 -5.111 2.547
H10 0.012 0.001 0.028
H11 0.001 0.001 0.000
H12 0.012 -0.002 -0.007
H13 -0.001 0.010 0.014
H14 -0.012 0.017 -0.007
H15 0.023 0.013 -0.012
H16 -0.135 5.443 -2.667

CC[C@H](Br)[C@H]1CO1

Positions:
C1 1.536 1.781 -0.568
C2 0.399 1.137 0.208
C3 -0.086 -0.171 -0.382
Br4 -0.910 0.114 -2.138
C5 -1.111 -0.842 0.479
C6 -1.174 -2.293 0.581
O7 -0.562 -1.512 1.618
H8 2.389 1.104 -0.635
H9 1.868 2.692 -0.074
H10 1.226 2.035 -1.579
H11 -0.447 1.822 0.291
H12 0.726 0.904 1.226
H13 0.742 -0.852 -0.566
H14 -2.004 -0.261 0.683
H15 -0.486 -2.890 -0.006
H16 -2.030 -2.731 0.837

Forces:
C1 -0.003 -0.027 0.006
C2 -0.003 0.032 0.013
C3 -0.018 -0.018 -0.004
Br4 0.002 0.003 -0.004
C5 0.083 -0.027 0.026
C6 3.203 1.589 -1.047
O7 0.006 0.070 0.014
H8 -0.005 0.011 -0.004
H9 0.008 0.007 0.004
H10 -0.001 0.002 -0.005
H11 0.009 -0.007 -0.002
H12 -0.001 0.002 -0.002
H13 0.005 -0.004 0.001
H14 -0.012 0.001 0.003
H15 0.045 0.048 -0.017
H16 -3.317 -1.683 1.019

COC(=O)[C@H]1COC(=O)[C@@H]1N

Positions:
C1 1.062 -1.540 2.785
O2 0.143 -1.231 1.728
C3 0.645 -0.454 0.760
O4 1.770 -0.022 0.757
C5 -0.378 -0.197 -0.310
C6 -1.664 0.449 0.209
O7 -2.219 1.127 -0.929
C8 -1.261 1.329 -1.865
O9 -1.476 1.848 -2.919
C10 0.069 0.804 -1.358
N11 0.850 0.248 -2.437
H12 1.934 -2.050 2.387
H13 0.516 -2.183 3.464
H14 1.376 -0.628 3.287
H15 -0.659 -1.331 -0.900
H16 -1.462 1.183 0.990
H17 -2.398 -0.264 0.567
H18 0.555 1.646 -0.845
H19 0.719 0.817 -3.265
H20 1.832 0.257 -2.199

Forces:
C1 -0.019 0.051 0.025
O2 0.008 0.016 0.005
C3 -0.046 -0.224 -0.090
O4 -0.038 0.019 -0.017
C5 -0.753 -2.822 -1.475
C6 -0.039 -0.168 -0.108
O7 0.028 0.017 0.004
C8 -0.035 -0.023 0.004
O9 0.004 0.005 0.001
C10 -0.078 -0.264 -0.081
N11 0.031 0.059 -0.036
H12 0.015 -0.009 -0.012
H13 -0.001 -0.009 0.006
H14 0.003 -0.019 -0.011
H15 0.876 3.376 1.732
H16 0.040 0.009 0.006
H17 0.001 0.013 0.004
H18 0.004 -0.023 0.038
H19 0.012 0.001 0.003
H20 -0.010 -0.004 0.003

COP(=O)(OC)Oc1ccc(N)o1

Positions:
C1 -1.774 1.441 -2.919
O2 -2.076 1.291 -1.522
P3 -0.907 1.436 -0.488
O4 -0.021 2.574 -0.631
O5 -1.630 1.354 0.890
C6 -2.466 0.235 1.223
O7 -0.196 0.007 -0.687
C8 0.906 -0.293 0.046
C9 1.996 0.385 0.450
C10 2.792 -0.581 1.170
C11 2.101 -1.745 1.132
N12 2.273 -3.003 1.697
O13 0.929 -1.591 0.452
H14 -2.726 1.498 -3.433
H15 -1.213 0.577 -3.268
H16 -1.202 2.352 -3.080
H17 -3.227 0.172 0.575
H18 -2.839 0.425 2.222
H19 -1.885 -0.684 1.209
H20 2.198 1.423 0.258
H21 3.746 -0.419 1.638
H22 3.197 -3.106 2.086
H23 2.093 -3.744 1.037

Forces:
C1 0.011 -0.005 -0.016
O2 -0.015 -0.009 -0.018
P3 0.032 0.028 0.029
O4 -0.010 -0.012 -0.007
O5 0.058 0.054 0.010
C6 2.639 0.167 2.280
O7 0.010 -0.007 0.000
C8 -0.031 0.009 -0.017
C9 0.014 0.038 -0.003
C10 0.025 -0.023 0.012
C11 0.033 0.025 0.016
N12 0.031 0.037 0.042
O13 -0.026 -0.012 -0.008
H14 -0.005 0.002 0.006
H15 -0.001 0.014 0.005
H16 -0.007 -0.012 0.007
H17 -2.803 -0.210 -2.398
H18 0.054 -0.009 0.046
H19 0.046 -0.002 0.060
H20 -0.003 -0.021 0.007
H21 -0.022 -0.006 -0.015
H22 -0.023 -0.001 -0.003
H23 -0.006 -0.042 -0.035